## Bonds broken and formed, calculated (gas phase, 298.15 K, bond dissociation enthalpies in kJ/mol, ±1.9 kJ/mol)

CCCCC(N)=O + O (water) → NC(=O)CCCO + C (methane); broken C-C in CCCCC(N)=O 375.4, O-H in O (water) 496.4; formed C-O in NC(=O)CCCO 403.0, C-H in C (methane) 438.0; ΔH 871.8 - 841.0 = 30.8 kJ/mol